Geometry of N[C@H](CC=O)c1ccc(F)cc1, C9H10FNO, calculated (isolated molecules, Å, at the energy minimum):

22
N[C@H](CC=O)c1ccc(F)cc1 C9H10FNO
C -0.3924 1.4013 1.0015
H -1.0902 0.7723 -1.4016
H 0.7462 -1.5259 3.2447
H -1.4635 -1.4102 -2.2247
C -0.5045 -0.0782 -1.0334
F 0.5461 0.7574 4.4239
N -1.1773 -1.3573 -1.2551
H -0.7215 2.2263 0.3829
H 1.4251 -0.9418 -1.4703
C 0.4301 -0.7186 2.6011
H -0.2288 2.6020 2.7952
O -0.3866 -0.1777 -3.8678
H 0.2532 -1.9098 0.8253
H 1.6179 -0.1892 -3.8521
H 1.4049 0.8064 -1.5635
C 0.1578 -0.9218 1.2535
C 0.8186 -0.0894 -1.7909
C 0.2866 0.5553 3.1207
C -0.2541 0.1344 0.4399
C 0.6716 -0.1597 -3.2837
H -2.0181 -1.4012 -0.6933
C -0.1211 1.6254 2.3476

Rotational constants (GHz): 2.909, 0.412, 0.395